Conformers (calculated, isolated molecules, atoms numbered as in the SMILES, hydrogens last, ±0.004 eV):

CN(C)[C@@H]1[C@@H](N)[C@H](/C=N\O)O[C@@H]2[C@@H]1[C@H](OC(F)(F)F)CC[C@@H]2O:

| conformer | shape | relative energy (eV) |
| --- | --- | --- |
| 1 | C1-N2-C4-C5 42°; C4-C5-N6-H32 55°; C5-C7-C8-N9 166°; C8-N9-O10-H36 -177°; C13-C14-O15-C16 137°; hydrogen bond O23-H···O10 2.02 Å | 0.000 |
| 2 | C1-N2-C4-C5 -87°; C4-C5-N6-H32 169°; C5-C7-C8-N9 90°; C8-N9-O10-H36 176°; C13-C14-O15-C16 136°; hydrogen bond N6-H···O10 2.22 Å | 0.032 |
| 3 | C1-N2-C4-C5 -87°; C4-C5-N6-H32 -75°; C5-C7-C8-N9 78°; C8-N9-O10-H36 -28°; C13-C14-O15-C16 137°; hydrogen bond O10-H···N6 1.84 Å | 0.118 |
| 4 | C1-N2-C4-C5 -137°; C4-C5-N6-H32 -61°; C5-C7-C8-N9 97°; C8-N9-O10-H36 175°; C13-C14-O15-C16 -180° | 0.133 |
| 5 | C1-N2-C4-C5 41°; C4-C5-N6-H32 54°; C5-C7-C8-N9 166°; C8-N9-O10-H36 -177°; C13-C14-O15-C16 -55°; hydrogen bond O23-H···O10 2.01 Å | 0.176 |

CN(C)[C@@H]1[C@@H](C(F)F)[C@@H](C[C@@H]2CNCS[C@H]2S(N)(=O)=O)CC[C@@H]1N:

| conformer | shape | relative energy (eV) |
| --- | --- | --- |
| 1 | C1-N2-C4-C5 -84°; C4-C5-C6-F7 -171°; C5-C9-C10-C11 -173°; C9-C10-C11-C12 179°; S15-C16-S17-N18 -60° | 0.000 |
| 2 | C1-N2-C4-C5 -71°; C4-C5-C6-F7 -140°; C5-C9-C10-C11 -70°; C9-C10-C11-C12 -131°; S15-C16-S17-N18 -58°; hydrogen bond N13-H···O19 2.19 Å | 0.155 |
| 3 | C1-N2-C4-C5 67°; C4-C5-C6-F7 -81°; C5-C9-C10-C11 -165°; C9-C10-C11-C12 -163°; S15-C16-S17-N18 -171°; hydrogen bond N13-H···O19 2.14 Å | 0.167 |
| 4 | C1-N2-C4-C5 176°; C4-C5-C6-F7 80°; C5-C9-C10-C11 -64°; C9-C10-C11-C12 -79°; S15-C16-S17-N18 -177° | 0.190 |
| 5 | C1-N2-C4-C5 179°; C4-C5-C6-F7 -173°; C5-C9-C10-C11 -172°; C9-C10-C11-C12 -173°; S15-C16-S17-N18 -173° | 0.198 |

CN(C)[C@@H]1[C@@H](C(F)F)[C@@H](C[C@@H]2CNCS[C@H]2S(N)(=O)=O)CC[C@H]1N:

| conformer | shape | relative energy (eV) |
| --- | --- | --- |
| 1 | C1-N2-C4-C5 -86°; C4-C5-C6-F7 -80°; C5-C9-C10-C11 -155°; C9-C10-C11-C12 -155°; S15-C16-S17-N18 51°; N2 on C4 equatorial; C6 on C5 equatorial; C10 on C9 axial; N24 on C23 equatorial; C10 on C11 axial; S17 on C16 axial | 0.000 |
| 2 | C1-N2-C4-C5 -74°; C4-C5-C6-F7 -59°; C5-C9-C10-C11 -155°; C9-C10-C11-C12 -163°; S15-C16-S17-N18 -172°; hydrogen bond N13-H···O19 2.15 Å | 0.118 |
| 3 | C1-N2-C4-C5 79°; C4-C5-C6-F7 42°; C5-C9-C10-C11 64°; C9-C10-C11-C12 -145°; S15-C16-S17-N18 -62°; N2 on C4 equatorial; C6 on C5 equatorial; C10 on C9 axial; N24 on C23 equatorial; C10 on C11 axial; S17 on C16 axial | 0.129 |
| 4 | C1-N2-C4-C5 -73°; C4-C5-C6-F7 -60°; C5-C9-C10-C11 -143°; C9-C10-C11-C12 -60°; S15-C16-S17-N18 -59°; hydrogen bond N13-H···O20 2.18 Å | 0.172 |
| 5 | C1-N2-C4-C5 69°; C4-C5-C6-F7 176°; C5-C9-C10-C11 177°; C9-C10-C11-C12 -176°; S15-C16-S17-N18 -50°; hydrogen bond N13-H···O19 2.13 Å | 0.219 |

CN(C)[C@@H]1[C@@H](C(F)F)[C@@H](C[C@H]2CNCS[C@H]2S(N)(=O)=O)CC[C@H]1N:

| conformer | shape | relative energy (eV) |
| --- | --- | --- |
| 1 | C1-N2-C4-C5 -148°; C4-C5-C6-F7 -162°; C5-C9-C10-C11 -64°; C9-C10-C11-C12 176°; S15-C16-S17-N18 -55° | 0.000 |
| 2 | C1-N2-C4-C5 161°; C4-C5-C6-F7 -60°; C5-C9-C10-C11 -52°; C9-C10-C11-C12 -178°; S15-C16-S17-N18 -54°; hydrogen bond N13-H···O19 2.18 Å | 0.155 |
| 3 | C1-N2-C4-C5 -151°; C4-C5-C6-F7 154°; C5-C9-C10-C11 -177°; C9-C10-C11-C12 141°; S15-C16-S17-N18 53° | 0.160 |
| 4 | C1-N2-C4-C5 158°; C4-C5-C6-F7 -41°; C5-C9-C10-C11 -56°; C9-C10-C11-C12 179°; S15-C16-S17-N18 -168°; hydrogen bond N13-H···O20 2.22 Å | 0.253 |
| 5 | C1-N2-C4-C5 -147°; C4-C5-C6-F7 -160°; C5-C9-C10-C11 -173°; C9-C10-C11-C12 138°; S15-C16-S17-N18 -150° | 0.342 |